Conformers, computed (gas phase, atoms numbered as in the SMILES, hydrogens last, from a machine-learned potential, ±0.4 kJ/mol)

NC[C@@H]1C[C@@H]1/C=C/[C@@H]1CO1:

conformer: shape | energy above the lowest (kJ/mol)
1: H11-N1-C2-C3 59°; N1-C2-C3-C4 147°; C4-C5-C6-C7 149°; C6-C7-C8-C9 69° | 0.00
2: H11-N1-C2-C3 177°; N1-C2-C3-C4 152°; C4-C5-C6-C7 11°; C6-C7-C8-C9 72° | 2.07
3: H11-N1-C2-C3 -62°; N1-C2-C3-C4 -81°; C4-C5-C6-C7 21°; C6-C7-C8-C9 69° | 5.56
4: H11-N1-C2-C3 -72°; N1-C2-C3-C4 6°; C4-C5-C6-C7 151°; C6-C7-C8-C9 68° | 7.24

NC[C@@H]1C[C@@H]1/C=C\[C@@H]1CO1:

1: H11-N1-C2-C3 174°; N1-C2-C3-C4 156°; C4-C5-C6-C7 -167°; C6-C7-C8-C9 -156° | 0.00
2: H11-N1-C2-C3 -179°; N1-C2-C3-C4 -89°; C4-C5-C6-C7 -140°; C6-C7-C8-C9 -158° | 5.36
3: H11-N1-C2-C3 72°; N1-C2-C3-C4 151°; C4-C5-C6-C7 176°; C6-C7-C8-C9 120° | 5.55
4: H11-N1-C2-C3 -64°; N1-C2-C3-C4 160°; C4-C5-C6-C7 49°; C6-C7-C8-C9 -146° | 6.82
5: H11-N1-C2-C3 68°; N1-C2-C3-C4 157°; C4-C5-C6-C7 179°; C6-C7-C8-C9 -140° | 10.10

NC[C@@H]1C[C@@H]1/C=C\[C@H]1CO1:

1: H11-N1-C2-C3 -64°; N1-C2-C3-C4 150°; C4-C5-C6-C7 156°; C6-C7-C8-C9 149° | 0.00
2: H11-N1-C2-C3 62°; N1-C2-C3-C4 147°; C4-C5-C6-C7 156°; C6-C7-C8-C9 154° | 0.94
3: H11-N1-C2-C3 179°; N1-C2-C3-C4 -90°; C4-C5-C6-C7 156°; C6-C7-C8-C9 149° | 4.14
4: H11-N1-C2-C3 -61°; N1-C2-C3-C4 158°; C4-C5-C6-C7 84°; C6-C7-C8-C9 146° | 7.95
5: H11-N1-C2-C3 -176°; N1-C2-C3-C4 156°; C4-C5-C6-C7 -162°; C6-C7-C8-C9 154° | 8.27

NC[C@@H]1C[C@H]1/C=C/CCO:

1: H11-N1-C2-C3 -180°; N1-C2-C3-C4 155°; C4-C5-C6-C7 96°; C6-C7-C8-C9 106°; C7-C8-C9-O10 -63° | 0.00
2: H11-N1-C2-C3 -54°; N1-C2-C3-C4 152°; C4-C5-C6-C7 36°; C6-C7-C8-C9 107°; C7-C8-C9-O10 -63° | 2.21
3: H11-N1-C2-C3 63°; N1-C2-C3-C4 151°; C4-C5-C6-C7 96°; C6-C7-C8-C9 106°; C7-C8-C9-O10 -63° | 4.91
4: H11-N1-C2-C3 -52°; N1-C2-C3-C4 152°; C4-C5-C6-C7 95°; C6-C7-C8-C9 122°; C7-C8-C9-O10 62° | 7.04
5: H11-N1-C2-C3 -177°; N1-C2-C3-C4 157°; C4-C5-C6-C7 99°; C6-C7-C8-C9 -122°; C7-C8-C9-O10 -61° | 8.10

NC[C@@H]1C[C@H]1/C=C\CCO:

1: H11-N1-C2-C3 67°; N1-C2-C3-C4 148°; C4-C5-C6-C7 -174°; C6-C7-C8-C9 -101°; C7-C8-C9-O10 58°; hydrogen bond O10-H···N1 2.05 Å | 0.00
2: H11-N1-C2-C3 62°; N1-C2-C3-C4 -87°; C4-C5-C6-C7 -153°; C6-C7-C8-C9 -93°; C7-C8-C9-O10 63° | 6.72
3: H11-N1-C2-C3 168°; N1-C2-C3-C4 152°; C4-C5-C6-C7 139°; C6-C7-C8-C9 -96°; C7-C8-C9-O10 161°; hydrogen bond O10-H···N1 2.08 Å | 6.82
4: H11-N1-C2-C3 67°; N1-C2-C3-C4 147°; C4-C5-C6-C7 -153°; C6-C7-C8-C9 -98°; C7-C8-C9-O10 69° | 8.99
5: H11-N1-C2-C3 -164°; N1-C2-C3-C4 48°; C4-C5-C6-C7 136°; C6-C7-C8-C9 95°; C7-C8-C9-O10 -63° | 16.90

NC[C@@H]1C[C@@H]1/C=C/CCl:

1: H10-N1-C2-C3 -64°; N1-C2-C3-C4 150°; C4-C5-C6-C7 155°; C6-C7-C8-Cl9 -112° | 0.00
2: H10-N1-C2-C3 175°; N1-C2-C3-C4 152°; C4-C5-C6-C7 4°; C6-C7-C8-Cl9 112° | 2.42
3: H10-N1-C2-C3 179°; N1-C2-C3-C4 -84°; C4-C5-C6-C7 21°; C6-C7-C8-Cl9 115° | 6.23
4: H10-N1-C2-C3 57°; N1-C2-C3-C4 -81°; C4-C5-C6-C7 20°; C6-C7-C8-Cl9 115° | 7.05
5: H10-N1-C2-C3 55°; N1-C2-C3-C4 -82°; C4-C5-C6-C7 20°; C6-C7-C8-Cl9 -118° | 7.90